# Computed bonds broken and formed (isolated molecules, 298.15 K, bond dissociation enthalpies in kcal/mol, ±0.5 kcal/mol)

CC(=O)NCC(=O)CC1CC1 + methane, C → CCNC(C)=O + O=CCC1CC1
Broken: C-C in CC(=O)NCC(=O)CC1CC1 78.7, C-H in methane, C 104.7
Formed: C-C in CCNC(C)=O 83.6, C-H in O=CCC1CC1 89.0
ΔH = 183.4 - 172.6 = 10.8 kcal/mol

O=C(F)CB(O)O + hydrogen chloride, Cl → O=C(Cl)CB(O)O + hydrogen fluoride, F
Broken: C-F in O=C(F)CB(O)O 122.2, Cl-H in hydrogen chloride, Cl 103.0
Formed: C-Cl in O=C(Cl)CB(O)O 84.3, F-H in hydrogen fluoride, F 136.3
ΔH = 225.2 - 220.6 = 4.6 kcal/mol